**Computed isomers (gas phase, 298.15 K, ±0.2 kcal/mol)**

C8H16O2Si

isomer: ΔH relative to the lowest isomer listed (kcal/mol)
C[Si](C)(C)/C=C/[C@H](O)[C@H]1CO1: 0.0
C[Si](C)(C)/C=C/[C@H](O)[C@@H]1CO1: 0.4
C[Si](C)(C)/C=C\[C@H](O)[C@H]1CO1: 1.7
C[Si](C)(C)/C=C\[C@H](O)[C@@H]1CO1: 2.6

C11H13NO3S

COc1ccc(/N=C/C=C/S(C)(=O)=O)cc1: 0.0
COc1ccc(/N=C/C=C\S(C)(=O)=O)cc1: 1.6
COc1ccc(/N=C\C=C\S(C)(=O)=O)cc1: 2.9
COc1ccc(/N=C\C=C/S(C)(=O)=O)cc1: 6.0

C8H16O2Si

C[Si](C)(C)[C@H]1CC[C@H](O)C1=O: 0.0
C[Si](C)(C)[C@H]1CC[C@@H](O)C1=O: 0.4